## Proton affinity by substituent (calculated, isolated molecules, 298.15 K, ±0.5 kcal/mol)

| substituent | molecule | product | proton affinity (kcal/mol) |
| --- | --- | --- | --- |
| nitro | CCc1c[nH]c([N+](=O)[O-])n1 | CCc1c[nH]c([N+](=O)[O-])[nH+]1 | 213.1 |
| formyl | CCc1c[nH]c(C=O)n1 | CCc1c[nH]c(C=O)[nH+]1 | 220.1 |
| acetyl | CCc1c[nH]c(C(C)=O)n1 | CCc1c[nH]c(C(C)=O)[nH+]1 | 223.5 |
| hydroxy | CCc1c[nH]c(O)n1 | CCc1c[nH]c(O)[nH+]1 | 225.4 |
| bromo | CCc1c[nH]c(Br)n1 | CCc1c[nH]c(Br)[nH+]1 | 225.4 |
| mercapto | CCc1c[nH]c(S)n1 | CCc1c[nH]c(S)[nH+]1 | 229.2 |
| amino | CCc1c[nH]c(N)n1 | CCc1c[nH]c(N)[nH+]1 | 234.7 |
| benzyl | CCc1c[nH]c(Cc2ccccc2)n1 | CCc1c[nH]c(Cc2ccccc2)[nH+]1 | 238.0 |